Computed bond strengths (gas phase, 298.15 K, machine-learned potential, ±2 kJ/mol)

COC(=O)CN(C=O)CF:

| bond | radicals formed | bond dissociation enthalpy (kJ/mol) |
| --- | --- | --- |
| C-C | CO[C]=O + [CH2]N(C=O)CF | 367.0 |
| C-H | COC(=O)[CH]N(C=O)CF + hydrogen atom, [H] | 375.7 |
| C-O | methyl radical, [CH3] + [O]C(=O)CN(C=O)CF | 375.8 |
| C-N | [CH2]C(=O)OC + O=C[N]CF | 384.9 |
| C-H | COC(=O)CN([C]=O)CF + hydrogen atom, [H] | 399.7 |
| C-N | COC(=O)C[N]CF + formyl radical, [CH]=O | 407.5 |
| C-H | [CH2]OC(=O)CN(C=O)CF + hydrogen atom, [H] | 418.6 |
| C-N | COC(=O)C[N]C=O + [CH2]F | 419.2 |
| C-H | COC(=O)CN([CH]F)C=O + hydrogen atom, [H] | 423.4 |
| C-O | methoxy radical, C[O] + O=[C]CN(C=O)CF | 423.8 |
| C-F | [CH2]N(C=O)CC(=O)OC + fluorine atom, [F] | 462.7 |

Brc1cncc(Br)c1:

| bond | radicals formed | bond dissociation enthalpy (kJ/mol) |
| --- | --- | --- |
| C-Br | bromine atom, [Br] + Brc1c[c]cnc1 | 339.4 |
| C-H | Brc1[c]ncc(Br)c1 + hydrogen atom, [H] | 457.3 |
| C-H | Brc1[c]c(Br)cnc1 + hydrogen atom, [H] | 480.6 |

N#Cc1csc(S)n1:

| bond | radicals formed | bond dissociation enthalpy (kJ/mol) |
| --- | --- | --- |
| S-H | N#Cc1csc([S])n1 + hydrogen atom, [H] | 341.1 |
| C-S | N#Cc1cs[c]n1 + sulfanyl radical, [SH] | 366.9 |
| C-H | N#Cc1[c]sc(S)n1 + hydrogen atom, [H] | 502.4 |
| C-C | [C]#N + Sc1n[c]cs1 | 555.6 |

C=Cc1c(Br)cccc1-c1ccccc1:

| bond | radicals formed | bond dissociation enthalpy (kJ/mol) |
| --- | --- | --- |
| C-Br | C=Cc1[c]cccc1-c1ccccc1 + bromine atom, [Br] | 331.1 |
| C-H | C=[C]c1c(Br)cccc1-c1ccccc1 + hydrogen atom, [H] | 419.7 |
| C-H | [CH]=Cc1c(Br)cccc1-c1ccccc1 + hydrogen atom, [H] | 462.8 |
| C-H | C=Cc1c(Br)cccc1-c1c[c]ccc1 + hydrogen atom, [H] | 471.1 |
| C-H | C=Cc1c(Br)cccc1-c1cc[c]cc1 + hydrogen atom, [H] | 472.5 |
| C-H | C=Cc1c(Br)cccc1-c1[c]cccc1 + hydrogen atom, [H] | 472.6 |
| C-H | C=Cc1c(Br)c[c]cc1-c1ccccc1 + hydrogen atom, [H] | 472.6 |
| C-C | vinyl radical, [CH]=C + Brc1[c]c(-c2ccccc2)ccc1 | 473.1 |
| C-H | C=Cc1c(-c2ccccc2)[c]ccc1Br + hydrogen atom, [H] | 473.9 |
| C-H | C=Cc1c(Br)[c]ccc1-c1ccccc1 + hydrogen atom, [H] | 476.4 |
| C-C | C=Cc1[c]cccc1Br + phenyl radical, [c]1ccccc1 | 477.9 |

OCC(Cl)C1CCC1:

| bond | radicals formed | bond dissociation enthalpy (kJ/mol) |
| --- | --- | --- |
| C-C | [CH2]O + Cl[CH]C1CCC1 | 358.8 |
| C-Cl | OC[CH]C1CCC1 + chlorine atom, [Cl] | 364.0 |
| C-C | OC[CH]Cl + [CH]1CCC1 | 384.0 |
| C-H | O[CH]C(Cl)C1CCC1 + hydrogen atom, [H] | 395.8 |
| C-O | hydroxyl radical, [OH] + [CH2]C(Cl)C1CCC1 | 397.8 |
| C-H | OCC(Cl)[C]1CCC1 + hydrogen atom, [H] | 406.5 |
| C-H | OC[C](Cl)C1CCC1 + hydrogen atom, [H] | 409.7 |
| C-H | OCC(Cl)C1[CH]CC1 + hydrogen atom, [H] | 420.4 |
| C-H | OCC(Cl)C1C[CH]C1 + hydrogen atom, [H] | 425.2 |
| O-H | [O]CC(Cl)C1CCC1 + hydrogen atom, [H] | 446.5 |

CCOC(=O)C=Cc1ccccc1:

| bond | radicals formed | bond dissociation enthalpy (kJ/mol) |
| --- | --- | --- |
| C-O | ethyl radical, [CH2]C + [O]C(=O)C=Cc1ccccc1 | 375.1 |
| C-C | methyl radical, [CH3] + [CH2]OC(=O)C=Cc1ccccc1 | 375.4 |
| C-H | C[CH]OC(=O)C=Cc1ccccc1 + hydrogen atom, [H] | 407.0 |
| C-O | CC[O] + O=[C]C=Cc1ccccc1 | 416.9 |
| C-H | [CH2]COC(=O)C=Cc1ccccc1 + hydrogen atom, [H] | 430.6 |
| C-H | CCOC(=O)C=[C]c1ccccc1 + hydrogen atom, [H] | 441.0 |
| C-C | CCO[C]=O + [CH]=Cc1ccccc1 | 444.7 |
| C-H | CCOC(=O)[C]=Cc1ccccc1 + hydrogen atom, [H] | 469.8 |
| C-H | CCOC(=O)C=Cc1[c]cccc1 + hydrogen atom, [H] | 470.4 |
| C-H | CCOC(=O)C=Cc1c[c]ccc1 + hydrogen atom, [H] | 472.2 |
| C-H | CCOC(=O)C=Cc1cc[c]cc1 + hydrogen atom, [H] | 472.7 |
| C-C | [CH]=CC(=O)OCC + phenyl radical, [c]1ccccc1 | 497.0 |